# Conformers, calculated (gas phase, atoms numbered as in the SMILES, hydrogens last, from a machine-learned potential, ±0.1 kcal/mol)

## CC(=O)n1ccc2c1CCCC2

{"conformer": "1", "shape": "C1-C2-N4-C5 -4°", "relative_energy_kcal_per_mol": 0.00}
{"conformer": "2", "shape": "C1-C2-N4-C5 176°", "relative_energy_kcal_per_mol": 1.91}

## CC(=O)n1cnnc1OC(=O)N1COc2ccccc21

{"conformer": "1", "shape": "C1-C2-N4-C5 -7°; N7-C8-O9-C10 117°; C8-O9-C10-O11 -12°; O9-C10-N12-C13 -13°", "relative_energy_kcal_per_mol": 0.00}
{"conformer": "2", "shape": "C1-C2-N4-C5 179°; N7-C8-O9-C10 -96°; C8-O9-C10-O11 -16°; O9-C10-N12-C13 -10°", "relative_energy_kcal_per_mol": 0.44}
{"conformer": "3", "shape": "C1-C2-N4-C5 -178°; N7-C8-O9-C10 95°; C8-O9-C10-O11 15°; O9-C10-N12-C13 -179°", "relative_energy_kcal_per_mol": 0.82}
{"conformer": "4", "shape": "C1-C2-N4-C5 -5°; N7-C8-O9-C10 117°; C8-O9-C10-O11 -9°; O9-C10-N12-C13 -177°", "relative_energy_kcal_per_mol": 0.83}